Distorted molecules: calculated positions (Å) and forces (eV/Å, ±0.009); atoms in the order of the SMILES, hydrogens last

**C=CC/C=C\[C@H]1C[C@H]1c1ccc([N+](=O)[O-])cc1**

Energy above the relaxed shape: 5.835 eV

atom x y z Fx Fy Fz
C1 1.747 -2.215 2.203 0.656 0.600 2.254
C2 1.160 -1.141 1.579 0.850 -4.488 -2.649
C3 1.621 0.250 1.679 -3.041 1.837 -1.197
C4 2.347 0.821 0.397 -3.063 -0.141 2.523
C5 1.866 1.870 -0.294 -0.894 -1.617 2.118
C6 0.588 2.675 0.036 1.313 -6.999 -6.024
C7 -0.175 3.122 -1.077 -3.774 4.714 0.738
C8 -0.853 2.161 -0.016 3.370 -2.743 -4.143
C9 -1.103 0.692 -0.400 8.627 6.897 -8.255
C10 -1.869 -0.062 0.195 -8.253 -1.287 10.739
C11 -2.253 -1.320 0.051 -2.001 -4.967 -2.135
C12 -1.669 -1.921 -1.122 -2.623 -0.670 4.828
N13 -1.956 -3.291 -1.371 -1.877 -1.392 -2.547
O14 -2.795 -3.897 -0.706 0.747 0.407 0.665
O15 -1.559 -3.725 -2.460 0.560 -0.191 0.636
C16 -0.821 -1.275 -1.879 4.164 5.321 -2.085
C17 -0.427 0.137 -1.608 -0.737 -0.783 0.476
H18 1.470 -3.273 2.126 -0.303 0.620 -0.718
H19 2.494 -2.162 3.109 -1.344 0.627 -1.811
H20 0.580 -1.552 0.590 0.890 1.648 2.518
H21 2.231 0.366 2.529 0.935 0.108 1.056
H22 0.593 0.806 1.946 2.340 -0.405 -0.816
H23 3.203 0.236 0.189 0.965 -0.027 -0.651
H24 2.547 2.110 -1.035 0.552 1.294 -1.975
H25 0.782 3.243 0.727 1.570 6.099 7.107
H26 0.082 2.865 -2.083 -0.231 -0.459 -0.195
H27 -0.624 4.324 -0.985 1.355 -3.635 -0.462
H28 -1.425 2.534 0.718 -2.200 1.428 2.161
H29 -2.371 0.434 1.210 1.074 -1.023 -2.472
H30 -3.150 -1.906 0.596 2.623 1.658 -1.068
H31 -0.321 -1.730 -2.699 0.041 -0.489 -0.461
H32 0.369 0.757 -2.288 -2.288 -1.946 1.847

**COC(=O)C/N=C\c1ccc([N+](=O)[O-])cc1**

Energy above the relaxed shape: 9.529 eV

atom x y z Fx Fy Fz
C1 -3.195 -3.511 -0.577 -1.138 9.406 3.363
O2 -1.825 -3.168 0.124 -3.887 -10.703 -4.028
C3 -1.731 -2.044 0.458 7.032 7.531 3.132
O4 -2.359 -1.086 0.260 -4.500 3.498 -0.846
C5 -0.248 -1.749 0.995 -6.463 -6.727 8.417
N6 -0.231 -0.963 2.233 -0.835 -3.492 -0.597
C7 0.261 0.166 2.200 0.346 3.784 -0.461
C8 0.655 0.914 0.945 3.568 3.036 -0.958
C9 -0.121 1.145 -0.338 -2.744 -6.598 10.413
C10 0.484 1.725 -1.265 4.382 4.845 -7.225
C11 1.842 2.357 -1.127 -7.496 -2.140 -4.553
N12 2.147 3.083 -2.455 21.032 1.741 32.304
O13 1.633 3.028 -3.294 -17.495 -1.410 -28.839
O14 3.283 3.670 -2.131 -1.262 0.299 -2.268
C15 2.502 2.246 0.000 4.811 4.139 -2.277
C16 2.047 1.627 1.022 -5.978 -6.131 7.227
H17 -3.267 -4.402 -0.951 0.391 -5.262 -1.453
H18 -3.354 -2.690 -1.425 0.536 -1.812 1.904
H19 -4.015 -3.208 0.295 2.088 -1.205 -2.458
H20 0.035 -2.887 1.218 0.045 2.429 0.310
H21 0.317 -1.533 0.308 5.699 3.157 -7.369
H22 0.315 0.731 3.180 0.138 -0.518 -1.202
H23 -1.068 0.509 -0.179 0.972 1.648 -1.481
H24 -0.033 1.838 -2.267 0.791 -0.011 1.197
H25 3.390 2.851 0.017 0.612 -0.178 0.319
H26 2.540 1.469 2.084 -0.648 0.673 -2.569